Computed conformers (gas phase, atoms numbered as in the SMILES, hydrogens last, ±0.4 kJ/mol):

N[C@H](Oc1ccccc1)C(=O)NCOC(F)(F)F:

conformer: shape | relative energy (kJ/mol)
- 1: H19-N1-C2-O3 174°; N1-C2-O3-C4 79°; C2-O3-C4-C5 166°; N1-C2-C10-O11 -48°; C2-C10-N12-C13 -175° | 0.0
- 2: H19-N1-C2-O3 71°; N1-C2-O3-C4 168°; C2-O3-C4-C5 1°; N1-C2-C10-O11 -85°; C2-C10-N12-C13 172° | 4.3
- 3: H19-N1-C2-O3 59°; N1-C2-O3-C4 80°; C2-O3-C4-C5 -15°; N1-C2-C10-O11 -44°; C2-C10-N12-C13 172° | 4.7
- 4: H19-N1-C2-O3 -65°; N1-C2-O3-C4 145°; C2-O3-C4-C5 -155°; N1-C2-C10-O11 149°; C2-C10-N12-C13 177° | 6.5
- 5: H19-N1-C2-O3 -72°; N1-C2-O3-C4 161°; C2-O3-C4-C5 17°; N1-C2-C10-O11 -77°; C2-C10-N12-C13 177° | 8.4

N[C@H](S)C(=O)NCBr:

- 1: H9-N1-C2-S3 -76°; N1-C2-S3-H12 -152°; N1-C2-C4-O5 161°; C2-C4-N6-C7 176°; C4-N6-C7-Br8 -91° | 0.0
- 2: H9-N1-C2-S3 -163°; N1-C2-S3-H12 -58°; N1-C2-C4-O5 -150°; C2-C4-N6-C7 -174°; C4-N6-C7-Br8 88° | 3.9
- 3: H9-N1-C2-S3 61°; N1-C2-S3-H12 -88°; N1-C2-C4-O5 101°; C2-C4-N6-C7 -2°; C4-N6-C7-Br8 -83° | 16.2
- 4: H9-N1-C2-S3 72°; N1-C2-S3-H12 54°; N1-C2-C4-O5 15°; C2-C4-N6-C7 13°; C4-N6-C7-Br8 77° | 17.1

N[C@H](S)C(=O)NCC(F)(F)F:

- 1: H12-N1-C2-S3 -78°; N1-C2-S3-H15 -155°; N1-C2-C4-O5 165°; C2-C4-N6-C7 -174°; C4-N6-C7-C8 105° | 0.0
- 2: H12-N1-C2-S3 42°; N1-C2-S3-H15 -155°; N1-C2-C4-O5 166°; C2-C4-N6-C7 -178°; C4-N6-C7-C8 -109° | 0.1
- 3: H12-N1-C2-S3 -41°; N1-C2-S3-H15 -70°; N1-C2-C4-O5 34°; C2-C4-N6-C7 -170°; C4-N6-C7-C8 98° | 3.8
- 4: H12-N1-C2-S3 -163°; N1-C2-S3-H15 -59°; N1-C2-C4-O5 -154°; C2-C4-N6-C7 -179°; C4-N6-C7-C8 105° | 5.1
- 5: H12-N1-C2-S3 -169°; N1-C2-S3-H15 172°; N1-C2-C4-O5 -160°; C2-C4-N6-C7 176°; C4-N6-C7-C8 112° | 7.0

N[C@H](S)C(=O)NCCl:

- 1: H9-N1-C2-S3 42°; N1-C2-S3-H12 -158°; N1-C2-C4-O5 167°; C2-C4-N6-C7 -170°; C4-N6-C7-Cl8 90° | 0.0
- 2: H9-N1-C2-S3 -43°; N1-C2-S3-H12 -64°; N1-C2-C4-O5 -156°; C2-C4-N6-C7 166°; C4-N6-C7-Cl8 -90° | 5.2
- 3: H9-N1-C2-S3 -53°; N1-C2-S3-H12 174°; N1-C2-C4-O5 -159°; C2-C4-N6-C7 168°; C4-N6-C7-Cl8 -88° | 8.2
- 4: H9-N1-C2-S3 -43°; N1-C2-S3-H12 -71°; N1-C2-C4-O5 30°; C2-C4-N6-C7 5°; C4-N6-C7-Cl8 79° | 10.9

N[C@H](S)C(=O)NCF:

- 1: H9-N1-C2-S3 43°; N1-C2-S3-H12 -153°; N1-C2-C4-O5 162°; C2-C4-N6-C7 178°; C4-N6-C7-F8 -92° | 0.0
- 2: H9-N1-C2-S3 -161°; N1-C2-S3-H12 -62°; N1-C2-C4-O5 -154°; C2-C4-N6-C7 170°; C4-N6-C7-F8 -92° | 5.2
- 3: H9-N1-C2-S3 -73°; N1-C2-S3-H12 -51°; N1-C2-C4-O5 -33°; C2-C4-N6-C7 171°; C4-N6-C7-F8 -91° | 5.3
- 4: H9-N1-C2-S3 172°; N1-C2-S3-H12 63°; N1-C2-C4-O5 -10°; C2-C4-N6-C7 -177°; C4-N6-C7-F8 88° | 10.2

N[C@H](S)C(=O)NC[N+](=O)[O-]:

- 1: H11-N1-C2-S3 -78°; N1-C2-S3-H14 -158°; N1-C2-C4-O5 168°; C2-C4-N6-C7 -167°; C4-N6-C7-N8 80° | 0.0
- 2: H11-N1-C2-S3 44°; N1-C2-S3-H14 -150°; N1-C2-C4-O5 158°; C2-C4-N6-C7 172°; C4-N6-C7-N8 -81°; hydrogen bond N6-H···N1 2.14 Å | 0.3
- 3: H11-N1-C2-S3 -40°; N1-C2-S3-H14 -71°; N1-C2-C4-O5 -158°; C2-C4-N6-C7 163°; C4-N6-C7-N8 -82° | 3.0
- 4: H11-N1-C2-S3 -55°; N1-C2-S3-H14 166°; N1-C2-C4-O5 -152°; C2-C4-N6-C7 -169°; C4-N6-C7-N8 81° | 5.6
- 5: H11-N1-C2-S3 167°; N1-C2-S3-H14 -51°; N1-C2-C4-O5 -35°; C2-C4-N6-C7 166°; C4-N6-C7-N8 -80° | 6.2